Dissociation curves, computed (gas phase, molecules kept rigid in the shapes that they have in contact, zero with the same shapes far apart, ±0.4 kJ/mol)

OCCCCS and formaldehyde, C=O, H···O:

| distance (Å) | interaction energy (kJ/mol) |
| --- | --- |
| 1.59 | -5 |
| 1.79 | -21 |
| 1.99 | -24 |
| 2.19 | -22 |
| 2.39 | -19 |
| 2.69 | -14 |
| 2.99 | -10 |
| 3.49 | -6 |
| 3.99 | -4 |
| 4.99 | -2 |
| 5.99 | -1 |
| 7.99 | 0 |

C/C(CN)=N/O and furan, c1ccoc1, H···O:

| distance (Å) | interaction energy (kJ/mol) |
| --- | --- |
| 1.54 | -3 |
| 1.74 | -21 |
| 1.94 | -24 |
| 2.14 | -22 |
| 2.34 | -19 |
| 2.64 | -14 |
| 2.94 | -10 |
| 3.44 | -5 |
| 3.94 | -3 |
| 4.94 | -1 |
| 5.94 | 0 |
| 7.94 | 0 |

CC=C=CF and hydrogen bromide, Br, C···Br:

| distance (Å) | interaction energy (kJ/mol) |
| --- | --- |
| 3.47 | -9 |
| 3.67 | -15 |
| 3.87 | -16 |
| 4.07 | -15 |
| 4.27 | -13 |
| 4.57 | -11 |
| 4.87 | -8 |
| 5.37 | -5 |
| 5.87 | -3 |
| 6.87 | -2 |
| 7.87 | -1 |
| 9.87 | 0 |